Reaction enthalpies from bond strengths (computed, gas phase, 298.15 K, bond dissociation enthalpies in kJ/mol, machine-learned potential, ±3 kJ/mol):

COCC(Cc1ccccc1)c1ccccc1 + O → Oc1ccccc1 + COCCCc1ccccc1
Broken: C-C in COCC(Cc1ccccc1)c1ccccc1 430, O-H in O 496
Formed: C-O in Oc1ccccc1 466, C-H in COCCCc1ccccc1 420
ΔH = 926 - 886 = 40 kJ/mol